Conformers, calculated (gas phase, atoms numbered as in the SMILES, hydrogens last, ±0.1 kcal/mol)

C(=C\c1c[nH]cn1)/c1ccccc1:

| conformer | shape | relative energy (kcal/mol) |
| --- | --- | --- |
| 1 | C1-C2-C3-C4 -180°; C2-C1-C8-C9 3° | 0.00 |
| 2 | C1-C2-C3-C4 15°; C2-C1-C8-C9 -166° | 1.41 |

C(=C/c1c[nH]nn1)/c1ccccc1:

| conformer | shape | relative energy (kcal/mol) |
| --- | --- | --- |
| 1 | C1-C2-C3-C4 -5°; C2-C1-C8-C9 102° | 0.00 |
| 2 | C1-C2-C3-C4 -172°; C2-C1-C8-C9 36° | 2.57 |

C(=C/c1cc2ccc3c(c2cn1)CNCN3)/OC1CNCNC1:

| conformer | shape | relative energy (kcal/mol) |
| --- | --- | --- |
| 1 | C1-C2-C3-C4 2°; C2-C1-O17-C18 172°; C1-O17-C18-C19 163°; O17 on C18 equatorial | 0.00 |
| 2 | C1-C2-C3-C4 6°; C2-C1-O17-C18 166°; C1-O17-C18-C19 164°; O17 on C18 equatorial | 0.01 |
| 3 | C1-C2-C3-C4 4°; C2-C1-O17-C18 165°; C1-O17-C18-C19 -79°; O17 on C18 equatorial | 0.02 |
| 4 | C1-C2-C3-C4 4°; C2-C1-O17-C18 175°; C1-O17-C18-C19 64°; O17 on C18 equatorial | 2.39 |
| 5 | C1-C2-C3-C4 179°; C2-C1-O17-C18 170°; C1-O17-C18-C19 -78°; O17 on C18 equatorial | 3.36 |

C(=C/c1cc2nc[nH]c2nn1)/c1cc(CCc2ncno2)nnn1:

| conformer | shape | relative energy (kcal/mol) |
| --- | --- | --- |
| 1 | C1-C2-C3-C4 135°; C2-C1-C12-C13 -35°; C13-C14-C15-C16 124°; C14-C15-C16-C17 -75°; C15-C16-C17-N18 121°; hydrogen bond N8-H···N20 2.13 Å | 0.00 |
| 2 | C1-C2-C3-C4 44°; C2-C1-C12-C13 27°; C13-C14-C15-C16 54°; C14-C15-C16-C17 -72°; C15-C16-C17-N18 119° | 2.49 |
| 3 | C1-C2-C3-C4 62°; C2-C1-C12-C13 21°; C13-C14-C15-C16 77°; C14-C15-C16-C17 -72°; C15-C16-C17-N18 -23° | 2.50 |
| 4 | C1-C2-C3-C4 -149°; C2-C1-C12-C13 20°; C13-C14-C15-C16 -111°; C14-C15-C16-C17 65°; C15-C16-C17-N18 20° | 2.73 |
| 5 | C1-C2-C3-C4 -164°; C2-C1-C12-C13 38°; C13-C14-C15-C16 -78°; C14-C15-C16-C17 173°; C15-C16-C17-N18 19° | 3.64 |

C(=C/c1ccc(CC[C@@H]2CCCCS2)[nH]1)/c1cnc[nH]1:

| conformer | shape | relative energy (kcal/mol) |
| --- | --- | --- |
| 1 | C1-C2-C3-C4 -45°; C5-C6-C7-C8 87°; C6-C7-C8-C9 52°; C7-C8-C9-C10 -180°; C2-C1-C16-C17 -179°; C8 on C9 axial | 0.00 |
| 2 | C1-C2-C3-C4 111°; C5-C6-C7-C8 85°; C6-C7-C8-C9 51°; C7-C8-C9-C10 -179°; C2-C1-C16-C17 172°; C8 on C9 axial | 0.48 |
| 3 | C1-C2-C3-C4 -42°; C5-C6-C7-C8 -107°; C6-C7-C8-C9 -110°; C7-C8-C9-C10 -172°; C2-C1-C16-C17 178°; C8 on C9 axial | 1.11 |
| 4 | C1-C2-C3-C4 -154°; C5-C6-C7-C8 98°; C6-C7-C8-C9 169°; C7-C8-C9-C10 54°; C2-C1-C16-C17 -165°; C8 on C9 equatorial | 2.14 |
| 5 | C1-C2-C3-C4 145°; C5-C6-C7-C8 5°; C6-C7-C8-C9 179°; C7-C8-C9-C10 61°; C2-C1-C16-C17 168°; C8 on C9 equatorial | 2.75 |

C(=C\c1ccc(CC[C@@H]2CCCCS2)[nH]1)/c1cnc[nH]1:

| conformer | shape | relative energy (kcal/mol) |
| --- | --- | --- |
| 1 | C1-C2-C3-C4 176°; C5-C6-C7-C8 94°; C6-C7-C8-C9 52°; C7-C8-C9-C10 -180°; C2-C1-C16-C17 -20°; C8 on C9 equatorial | 0.00 |
| 2 | C1-C2-C3-C4 -13°; C5-C6-C7-C8 91°; C6-C7-C8-C9 52°; C7-C8-C9-C10 -179°; C2-C1-C16-C17 173°; C8 on C9 equatorial | 0.41 |
| 3 | C1-C2-C3-C4 -178°; C5-C6-C7-C8 -4°; C6-C7-C8-C9 175°; C7-C8-C9-C10 -175°; C2-C1-C16-C17 -179°; C8 on C9 equatorial | 2.78 |
| 4 | C1-C2-C3-C4 -178°; C5-C6-C7-C8 116°; C6-C7-C8-C9 -174°; C7-C8-C9-C10 -64°; C2-C1-C16-C17 180°; C8 on C9 equatorial | 3.45 |